Electron affinities of radicals (computed, gas phase, 298.15 K, machine-learned potential, ±2 kJ/mol):

{"radical": "CO[C]1CC(C)OC1=O", "anion": "CO[C-]1CC(C)OC1=O", "electron_affinity_kj_per_mol": 125}
{"radical": "COCCC[CH]C(=O)O", "anion": "COCCC[CH-]C(=O)O", "electron_affinity_kj_per_mol": 175}
{"radical": "[O]CC1CCN(F)C1", "anion": "[O-]CC1CCN(F)C1", "electron_affinity_kj_per_mol": 222}
{"radical": "[CH2]C(=O)Nc1cnsn1", "anion": "[CH2-]C(=O)Nc1cnsn1", "electron_affinity_kj_per_mol": 223}
{"radical": "C[C](CCC(F)(F)F)C(=O)N=[N+]=[N-]", "anion": "C[C-](CCC(F)(F)F)C(=O)N=[N+]=[N-]", "electron_affinity_kj_per_mol": 225}
{"radical": "CC(=O)[N]c1cnsn1", "anion": "CC(=O)[N-]c1cnsn1", "electron_affinity_kj_per_mol": 311}
{"radical": "COCCCCC([O])=O", "anion": "COCCCCC(=O)[O-]", "electron_affinity_kj_per_mol": 335}
{"radical": "CC(C)C(C)C1=NN=C(S(=O)(=O)C2CCCCN2)[N]1", "anion": "CC(C)C(C)c1nnc(S(=O)(=O)C2CCCCN2)[n-]1", "electron_affinity_kj_per_mol": 405}